## Computed bond lengths and angles (isolated molecules, atoms numbered as in the SMILES, hydrogens last)

### N/C=C\c1cccc(-c2ccco2)c1

bond,length (Å)
N1-C2,1.390
C2=C3,1.344
C3-C4,1.466
C4:C5,1.402
C5:C6,1.386
C6:C7,1.391
C7:C8,1.395
C8-C9,1.457
C9:C10,1.364
C10:C11,1.429
C11:C12,1.355
C12:O13,1.359
C8:C14,1.398
C14:C4,1.396
O13:C9,1.364

angle,value (degrees)
N1-C2-C3,127.3
C2-C3-C4,126.6
C3-C4-C5,119.5
C3-C4-C14,122.4
C5-C4-C14,118.1
C4-C5-C6,120.7
C5-C6-C7,120.6
C6-C7-C8,119.6
C7-C8-C9,121.0
C7-C8-C14,119.4
C9-C8-C14,119.5
C8-C9-C10,133.2
C8-C9-O13,117.2
C10-C9-O13,109.7

### N/C=C\c1cccc(-c2cccs2)c1

bond,length (Å)
N1-C2,1.389
C2=C3,1.345
C3-C4,1.465
C4:C5,1.401
C5:C6,1.387
C6:C7,1.390
C7:C8,1.396
C8-C9,1.467
C9:C10,1.372
C10:C11,1.420
C11:C12,1.366
C12:S13,1.711
C8:C14,1.398
C14:C4,1.398
S13:C9,1.724

angle,value (degrees)
N1-C2-C3,127.5
C2-C3-C4,126.9
C3-C4-C5,119.3
C3-C4-C14,122.5
C5-C4-C14,118.1
C4-C5-C6,120.8
C5-C6-C7,120.5
C6-C7-C8,120.0
C7-C8-C9,121.3
C7-C8-C14,119.1
C9-C8-C14,119.6
C8-C9-C10,128.2
C8-C9-S13,121.3
C10-C9-S13,110.4